Effects of one substituent, calculated (gas phase, 298.15 K, ±2 kJ/mol):

Bond dissociation enthalpy

| substituent | molecule | product | bond dissociation enthalpy (kJ/mol) |
| --- | --- | --- | --- |
| benzyl | FC(F)(F)C1CN(Cc2ccccc2)CCO1 | FC(F)(F)C1[CH]N(Cc2ccccc2)CCO1 + [H] | 383 |
| isopropyl | CC(C)N1CCOC(C(F)(F)F)C1 | CC(C)N1[CH]C(C(F)(F)F)OCC1 + [H] | 385 |
| tert-butyl | CC(C)(C)N1CCOC(C(F)(F)F)C1 | CC(C)(C)N1[CH]C(C(F)(F)F)OCC1 + [H] | 386 |
| vinyl | C=CN1CCOC(C(F)(F)F)C1 | C=CN1[CH]C(C(F)(F)F)OCC1 + [H] | 386 |
| carbamoyl | NC(=O)N1CCOC(C(F)(F)F)C1 | NC(=O)N1[CH]C(C(F)(F)F)OCC1 + [H] | 389 |
| H | FC(F)(F)C1CNCCO1 | FC(F)(F)C1[CH]NCCO1 + [H] | 390 |
| dimethylamino | CN(C)N1CCOC(C(F)(F)F)C1 | CN(C)N1[CH]C(C(F)(F)F)OCC1 + [H] | 390 |
| amino | NN1CCOC(C(F)(F)F)C1 | NN1[CH]C(C(F)(F)F)OCC1 + [H] | 396 |
| formyl | O=CN1CCOC(C(F)(F)F)C1 | O=CN1[CH]C(C(F)(F)F)OCC1 + [H] | 396 |
| ethynyl | C#CN1CCOC(C(F)(F)F)C1 | C#CN1[CH]C(C(F)(F)F)OCC1 + [H] | 397 |
| acetamido | CC(=O)NN1CCOC(C(F)(F)F)C1 | CC(=O)NN1[CH]C(C(F)(F)F)OCC1 + [H] | 398 |
| cyano | N#CN1CCOC(C(F)(F)F)C1 | N#CN1[CH]C(C(F)(F)F)OCC1 + [H] | 403 |

| substituent | molecule | product | bond dissociation enthalpy (kJ/mol) |
| --- | --- | --- | --- |
| amino | CC(=O)Nc1nc(N)cs1 | CC(=O)Nc1nc(N)[c]s1 + [H] | 475 |
| phenyl | CC(=O)Nc1nc(-c2ccccc2)cs1 | CC(=O)Nc1nc(-c2ccccc2)[c]s1 + [H] | 493 |
| methyl | CC(=O)Nc1nc(C)cs1 | CC(=O)Nc1nc(C)[c]s1 + [H] | 495 |
| isopropyl | CC(=O)Nc1nc(C(C)C)cs1 | CC(=O)Nc1nc(C(C)C)[c]s1 + [H] | 495 |
| methylthio | CSc1csc(NC(C)=O)n1 | CSc1[c]sc(NC(C)=O)n1 + [H] | 498 |
| ethynyl | C#Cc1csc(NC(C)=O)n1 | C#Cc1[c]sc(NC(C)=O)n1 + [H] | 499 |
| mercapto | CC(=O)Nc1nc(S)cs1 | CC(=O)Nc1nc(S)[c]s1 + [H] | 499 |
| cyano | CC(=O)Nc1nc(C#N)cs1 | CC(=O)Nc1nc(C#N)[c]s1 + [H] | 501 |
| acetamido | CC(=O)Nc1csc(NC(C)=O)n1 | CC(=O)Nc1[c]sc(NC(C)=O)n1 + [H] | 501 |
| bromo | CC(=O)Nc1nc(Br)cs1 | CC(=O)Nc1nc(Br)[c]s1 + [H] | 502 |
| hydroxy | CC(=O)Nc1nc(O)cs1 | CC(=O)Nc1nc(O)[c]s1 + [H] | 502 |
| fluoro | CC(=O)Nc1nc(F)cs1 | CC(=O)Nc1nc(F)[c]s1 + [H] | 505 |

Proton affinity

| substituent | molecule | product | proton affinity (kJ/mol) |
| --- | --- | --- | --- |
| cyano | N#Cc1nccc(Cl)n1 | N#Cc1nc(Cl)cc[nH+]1 | 824 |
| H | Clc1ccncn1 | Clc1cc[nH+]cn1 | 875 |
| carboxy | O=C(O)c1nccc(Cl)n1 | O=C(O)c1nc(Cl)cc[nH+]1 | 879 |
| cyclopropyl | Clc1ccnc(C2CC2)n1 | Clc1cc[nH+]c(C2CC2)n1 | 902 |
| acetoxy | CC(=O)Oc1nccc(Cl)n1 | CC(=O)Oc1nc(Cl)cc[nH+]1 | 902 |
| methylthio | CSc1nccc(Cl)n1 | CSc1nc(Cl)cc[nH+]1 | 903 |
| methoxy | COc1nccc(Cl)n1 | COc1nc(Cl)cc[nH+]1 | 908 |
| dihydroxyboryl | OB(O)c1nccc(Cl)n1 | OB(O)c1nc(Cl)cc[nH+]1 | 908 |
| carbamoyl | NC(=O)c1nccc(Cl)n1 | NC(=O)c1nc(Cl)cc[nH+]1 | 909 |
| methoxymethyl | COCc1nccc(Cl)n1 | COCc1nc(Cl)cc[nH+]1 | 933 |